**Calculated conformers (gas phase, atoms numbered as in the SMILES, hydrogens last, ±0.4 kJ/mol)**

**N[C@H]1CCC[C@@H]([N+](=O)[O-])N1**

| conformer | shape | ΔE (kJ/mol) |
| --- | --- | --- |
| 1 | H11-N1-C2-C3 -54°; C5-C6-N7-O8 174°; N1 on C2 axial; N7 on C6 axial | 0.0 |
| 2 | H11-N1-C2-C3 76°; C5-C6-N7-O8 -167°; N1 on C2 axial; N7 on C6 axial | 6.3 |
| 3 | H11-N1-C2-C3 -174°; C5-C6-N7-O8 -93°; N1 on C2 equatorial; N7 on C6 equatorial | 8.2 |
| 4 | H11-N1-C2-C3 -54°; C5-C6-N7-O8 166°; N1 on C2 equatorial; N7 on C6 equatorial | 8.7 |
| 5 | H11-N1-C2-C3 -50°; C5-C6-N7-O8 -90°; N1 on C2 equatorial; N7 on C6 equatorial | 24.7 |

**NC[C@H]1CCC[C@H](C(=O)O)N1**

| conformer | shape | ΔE (kJ/mol) |
| --- | --- | --- |
| 1 | H12-N1-C2-C3 166°; N1-C2-C3-C4 179°; C6-C7-C8-O9 80°; C7-C8-O10-H24 -4°; C2 on C3 axial; C8 on C7 equatorial; hydrogen bond O10-H···N11 1.94 Å | 0.0 |
| 2 | H12-N1-C2-C3 58°; N1-C2-C3-C4 61°; C6-C7-C8-O9 28°; C7-C8-O10-H24 5°; C2 on C3 equatorial; C8 on C7 axial; hydrogen bond O10-H···N11 1.94 Å | 2.0 |
| 3 | H12-N1-C2-C3 -63°; N1-C2-C3-C4 65°; C6-C7-C8-O9 20°; C7-C8-O10-H24 -177°; C2 on C3 equatorial; C8 on C7 axial | 3.9 |
| 4 | H12-N1-C2-C3 71°; N1-C2-C3-C4 66°; C6-C7-C8-O9 22°; C7-C8-O10-H24 -177°; C2 on C3 equatorial; C8 on C7 axial | 4.2 |
| 5 | H12-N1-C2-C3 -162°; N1-C2-C3-C4 -64°; C6-C7-C8-O9 70°; C7-C8-O10-H24 -4°; hydrogen bond O10-H···N11 1.87 Å; hydrogen bond N11-H···N1 2.27 Å | 9.6 |

**NC[C@H]1CCC[C@H](C(F)(F)F)N1**

| conformer | shape | ΔE (kJ/mol) |
| --- | --- | --- |
| 1 | H13-N1-C2-C3 -74°; N1-C2-C3-C4 180°; C6-C7-C8-F9 -58°; C2 on C3 equatorial; C8 on C7 axial | 0.0 |
| 2 | H13-N1-C2-C3 -73°; N1-C2-C3-C4 179°; C6-C7-C8-F9 -177°; C2 on C3 axial; C8 on C7 equatorial | 5.6 |
| 3 | H13-N1-C2-C3 71°; N1-C2-C3-C4 -59°; C6-C7-C8-F9 61°; C2 on C3 equatorial; C8 on C7 axial | 7.2 |
| 4 | H13-N1-C2-C3 -56°; N1-C2-C3-C4 -57°; C6-C7-C8-F9 -60°; C2 on C3 equatorial; C8 on C7 axial | 7.3 |
| 5 | H13-N1-C2-C3 -75°; N1-C2-C3-C4 66°; C6-C7-C8-F9 -179°; C2 on C3 equatorial; C8 on C7 axial | 9.6 |

**NC[C@H]1CCC[C@@H](C(F)(F)F)N1**

| conformer | shape | ΔE (kJ/mol) |
| --- | --- | --- |
| 1 | H13-N1-C2-C3 164°; N1-C2-C3-C4 178°; C6-C7-C8-F9 -65°; C2 on C3 equatorial; C8 on C7 equatorial | 0.0 |
| 2 | H13-N1-C2-C3 -150°; N1-C2-C3-C4 -174°; C6-C7-C8-F9 177°; C2 on C3 equatorial; C8 on C7 equatorial | 3.6 |
| 3 | H13-N1-C2-C3 -47°; N1-C2-C3-C4 -61°; C6-C7-C8-F9 57°; C2 on C3 equatorial; C8 on C7 equatorial | 6.4 |
| 4 | H13-N1-C2-C3 -52°; N1-C2-C3-C4 -180°; C6-C7-C8-F9 -65°; C2 on C3 equatorial; C8 on C7 equatorial | 6.4 |
| 5 | H13-N1-C2-C3 -171°; N1-C2-C3-C4 66°; C6-C7-C8-F9 177°; C2 on C3 equatorial; C8 on C7 equatorial | 8.0 |

**NC[C@H]1CCC[C@H](C=O)N1**

| conformer | shape | ΔE (kJ/mol) |
| --- | --- | --- |
| 1 | H11-N1-C2-C3 55°; N1-C2-C3-C4 171°; C6-C7-C8-O9 20°; C2 on C3 equatorial; C8 on C7 axial | 0.0 |
| 2 | H11-N1-C2-C3 -68°; N1-C2-C3-C4 174°; C6-C7-C8-O9 18°; C2 on C3 equatorial; C8 on C7 axial | 0.3 |
| 3 | H11-N1-C2-C3 148°; N1-C2-C3-C4 -71°; C6-C7-C8-O9 20°; C2 on C3 equatorial; C8 on C7 axial | 2.4 |
| 4 | H11-N1-C2-C3 -72°; N1-C2-C3-C4 179°; C6-C7-C8-O9 33°; C2 on C3 axial; C8 on C7 equatorial | 5.4 |
| 5 | H11-N1-C2-C3 63°; N1-C2-C3-C4 -179°; C6-C7-C8-O9 -139°; C2 on C3 axial; C8 on C7 equatorial | 7.0 |

**NC[C@H]1CCC[C@H](Cc2ccccc2)N1**

| conformer | shape | ΔE (kJ/mol) |
| --- | --- | --- |
| 1 | H16-N1-C2-C3 77°; N1-C2-C3-C4 -175°; C6-C7-C8-C9 176°; C7-C8-C9-C10 98°; C2 on C3 axial; C8 on C7 equatorial | 0.0 |
| 2 | H16-N1-C2-C3 -48°; N1-C2-C3-C4 -180°; C6-C7-C8-C9 -174°; C7-C8-C9-C10 -66°; C2 on C3 equatorial; C8 on C7 axial | 2.0 |
| 3 | H16-N1-C2-C3 166°; N1-C2-C3-C4 177°; C6-C7-C8-C9 64°; C7-C8-C9-C10 74°; C2 on C3 equatorial; C8 on C7 axial | 2.4 |
| 4 | H16-N1-C2-C3 170°; N1-C2-C3-C4 179°; C6-C7-C8-C9 65°; C7-C8-C9-C10 -104°; C2 on C3 axial; C8 on C7 equatorial | 3.3 |
| 5 | H16-N1-C2-C3 73°; N1-C2-C3-C4 66°; C6-C7-C8-C9 180°; C7-C8-C9-C10 -73°; C2 on C3 equatorial; C8 on C7 axial | 5.5 |